Bonds broken and formed, computed (gas phase, 298.15 K, bond dissociation enthalpies in kJ/mol, ±2 kJ/mol)

C#CC(N)C(=O)OCC(=O)OC + C (methane) -> COCC(=O)OC + C#CC(N)C=O
Broken: O-C in C#CC(N)C(=O)OCC(=O)OC 421.6, C-H in C (methane) 438.0
Formed: O-C in COCC(=O)OC 356.6, C-H in C#CC(N)C=O 378.2
ΔH = 859.6 - 734.8 = 124.8 kJ/mol

C=C(C)CC(=O)Cl + C (methane) -> C=C(C)C (isobutene) + CC(=O)Cl (acetyl chloride)
Broken: C-C in C=C(C)CC(=O)Cl 393.2, C-H in C (methane) 438.0
Formed: C-C in C=C(C)C (isobutene) 415.3, C-H in CC(=O)Cl (acetyl chloride) 409.8
ΔH = 831.2 - 825.1 = 6.1 kJ/mol

Cc1cccc(C2CO2)c1 + C (methane) -> CC (ethane) + c1ccc(C2CO2)cc1 (oxiranylbenzene)
Broken: C-C in Cc1cccc(C2CO2)c1 432.0, C-H in C (methane) 438.0
Formed: C-C in CC (ethane) 376.5, C-H in c1ccc(C2CO2)cc1 (oxiranylbenzene) 471.3
ΔH = 870.0 - 847.8 = 22.2 kJ/mol